Computed enthalpies of homolysis (isolated molecules, 298.15 K, ±2 kJ/mol)

**CS(=O)(=O)NC(=O)NCN**

bond: radicals formed; enthalpy of homolysis (kJ/mol)
N-H: CS(=O)(=O)[N]C(=O)NCN + hydrogen atom ([H]); 465
N-H: CS(=O)(=O)NC(=O)[N]CN + hydrogen atom ([H]); 454
C-H: [CH2]S(=O)(=O)NC(=O)NCN + hydrogen atom ([H]); 436
N-H: CS(=O)(=O)NC(=O)NC[NH] + hydrogen atom ([H]); 426
C-N: CS(=O)(=O)N[C]=O + [NH]CN; 419
C-N: CS([NH])(=O)=O + NCN[C]=O; 399
C-H: CS(=O)(=O)NC(=O)N[CH]N + hydrogen atom ([H]); 392
C-N: CS(=O)(=O)NC([NH])=O + [CH2]N; 390
C-N: [CH2]NC(=O)NS(C)(=O)=O + amino radical ([NH2]); 349
N-S: C[S](=O)=O + [NH]C(=O)NCN; 329
C-S: methyl radical ([CH3]) + NCNC(=O)N[S](=O)=O; 321

**CS(=O)(=O)NC(=O)Nc1ccco1**

C-H: CS(=O)(=O)NC(=O)Nc1[c]cco1 + hydrogen atom ([H]); 510
C-H: CS(=O)(=O)NC(=O)Nc1cc[c]o1 + hydrogen atom ([H]); 506
C-H: CS(=O)(=O)NC(=O)Nc1c[c]co1 + hydrogen atom ([H]); 502
C-N: CS(=O)(=O)NC([NH])=O + [c]1ccco1; 493
C-H: [CH2]S(=O)(=O)NC(=O)Nc1ccco1 + hydrogen atom ([H]); 436
N-H: CS(=O)(=O)[N]C(=O)Nc1ccco1 + hydrogen atom ([H]); 415
C-N: CS([NH])(=O)=O + O=[C]Nc1ccco1; 400
N-H: CS(=O)(=O)NC(=O)[N]c1ccco1 + hydrogen atom ([H]); 351
C-S: methyl radical ([CH3]) + O=C(Nc1ccco1)N[S](=O)=O; 323
N-S: C[S](=O)=O + [NH]C(=O)Nc1ccco1; 319
C-N: CS(=O)(=O)N[C]=O + [NH]c1ccco1; 312